# Geometry (computed, isolated molecules, Å, at the energy minimum)

19
C6H8BNO3
C 1.99 -0.74 -0.74
H 1.24 -1.56 1.52
H 2.41 0.17 -1.20
N 0.59 -0.59 -0.38
H 0.52 1.31 -1.21
O -1.86 1.97 -0.67
C 0.01 0.50 -0.68
C -3.16 2.00 -0.26
B 2.83 -1.21 0.51
H -2.22 -1.00 0.65
H -4.46 0.58 0.75
H -3.69 2.91 -0.45
O 2.20 -1.62 1.64
H 2.06 -1.53 -1.50
C -3.50 0.83 0.33
C -2.34 0.00 0.29
C -1.37 0.74 -0.33
O 4.18 -1.22 0.45
H 4.58 -1.55 1.26
SMILES: OB(O)C/N=C/c1ccco1

31
C10H12BN5O3
C -0.41 -1.67 -1.91
H -1.02 1.63 4.65
H -0.65 -0.62 -1.83
O -2.07 3.15 0.18
N -0.83 -3.59 -3.10
N -1.03 -2.29 -2.91
C 1.74 0.51 1.15
C 0.47 -2.31 -1.03
H 2.40 -0.12 1.72
N 1.23 -0.28 0.04
H 0.70 0.22 -0.65
C 0.51 0.89 3.38
H -1.89 2.09 -2.31
C 1.17 -1.63 0.11
C -0.02 -4.25 -2.28
H 2.32 1.34 0.73
H -2.42 3.33 1.06
C -0.87 2.42 -2.15
N -0.62 1.55 3.73
O -0.38 1.93 -0.90
O 1.68 -2.29 1.01
C 0.65 -3.66 -1.21
H -0.84 3.50 -2.18
H 1.12 0.37 4.10
C 0.64 1.04 2.02
N -1.24 2.11 2.70
B -1.00 2.33 0.25
H 0.09 -5.31 -2.49
C -0.49 1.81 1.63
H 1.30 -4.22 -0.55
H -0.23 2.01 -2.93
SMILES: COB(O)c1n[nH]cc1CNC(=O)c1ccnnc1

40
C13H23NO2S
H -2.47 -1.82 1.90
C 2.68 2.11 -0.78
O -1.61 1.16 -1.96
C 0.48 0.87 -0.43
S -0.70 0.12 -1.53
H 1.20 1.72 -2.30
C 1.45 -0.15 0.17
H 0.91 -0.96 0.66
H 3.28 1.33 -1.23
H -4.30 -3.11 -1.15
C -1.66 -1.01 -0.52
H -2.13 -2.32 -2.16
H 2.27 2.84 1.20
C -3.12 -1.09 1.39
H 4.36 2.10 2.26
C -4.18 -1.83 0.59
H 4.10 -0.37 2.21
H 2.05 -0.59 -0.63
H -0.95 -1.72 -0.10
C 4.20 1.69 1.27
H -3.27 -1.00 -1.93
C 2.78 2.00 0.73
H 5.03 1.97 0.62
C -3.54 -2.63 -0.54
H 3.08 3.06 -1.13
C 3.82 0.19 1.32
N -2.26 -0.24 0.57
H -2.81 0.50 0.15
H 1.83 0.63 2.15
H 4.16 -0.36 0.44
H -2.93 -3.43 -0.10
H -3.56 -0.47 2.17
H -4.88 -1.09 0.17
C 1.22 1.97 -1.23
C -2.66 -1.74 -1.41
H -0.12 1.31 0.36
O -0.00 -0.66 -2.51
H -4.76 -2.48 1.25
C 2.33 0.59 1.18
H 0.69 2.91 -1.11
SMILES: O=S(=O)([C@@H]1CC[C@@H]2CC[C@@H]2C1)[C@@H]1CCCCN1

40
C13H23NO2S
H 2.11 -0.72 1.63
H -0.97 1.76 -2.80
H 0.11 1.92 -1.45
C -0.01 0.91 1.32
C 1.26 -0.89 2.31
H -2.71 -1.18 -0.70
N 0.05 -0.52 1.59
H -0.29 -1.25 -4.24
H 2.42 -0.37 4.05
C 1.33 -0.72 -1.71
H 0.68 -0.34 4.30
H 1.22 -1.95 2.51
C 0.87 -1.98 -2.47
C -1.61 0.61 -1.10
H 2.30 1.67 2.66
H 1.61 -2.33 -3.19
C 0.15 1.79 2.56
O -2.59 0.62 1.33
H 1.01 -0.73 -0.67
H -2.56 1.04 -1.42
C -1.65 -1.39 -2.57
O -1.63 2.72 0.41
C 1.47 -0.09 3.59
H -2.39 -0.86 -3.18
H -0.77 -0.77 2.13
H 1.01 0.62 -3.40
S -1.58 1.29 0.55
C 0.42 0.14 -2.62
H -1.89 -2.46 -2.63
C -0.49 1.19 -2.00
H 0.15 2.84 2.28
H -0.98 -1.38 -0.51
H 0.54 -2.82 -1.86
C 1.44 1.41 3.29
C -1.75 -0.91 -1.13
H -0.71 1.63 3.22
C -0.26 -1.16 -3.15
H 1.53 1.99 4.21
H 0.77 1.16 0.59
H 2.39 -0.48 -1.75
SMILES: O=S(=O)([C@@H]1CC[C@@H]2CC[C@@H]2C1)[C@H]1CCCCN1

40
C13H23NO2S
H 0.57 1.73 -3.28
H 0.41 -1.99 -0.60
C -1.20 3.23 0.08
H -2.08 3.84 -0.15
H -1.01 1.83 -4.08
C -0.46 2.05 -3.17
H 0.28 -0.02 -1.30
H 1.25 -0.67 2.68
H 3.37 -3.77 0.90
C 0.17 -2.65 0.23
C 1.27 -3.70 0.37
C -1.06 1.58 -1.82
H 0.29 0.99 0.79
H 0.26 4.20 -2.87
C 2.59 -3.03 0.74
S -1.20 -0.59 1.56
H -1.72 2.07 1.85
H -0.26 -2.50 2.33
H -2.14 1.71 -1.88
O -1.15 -0.07 2.90
H 1.00 -4.41 1.15
H -2.66 1.66 0.43
H 1.37 -4.26 -0.56
H 2.91 -2.37 -0.07
O -2.41 -1.20 1.07
C -0.72 0.34 -1.03
C -0.72 0.74 0.47
H -1.43 -0.47 -1.21
N 1.36 -1.21 1.82
H -0.80 -3.11 0.04
C -1.66 1.93 0.77
H 2.19 -2.88 2.85
C -0.53 3.50 -2.59
H 3.34 -1.67 2.25
C 2.42 -2.20 2.01
C 0.09 -1.84 1.52
C -0.47 2.84 -1.19
H -0.57 3.81 0.75
H -1.50 3.94 -2.78
H 0.58 2.64 -0.97
SMILES: O=S(=O)([C@@H]1CC[C@@H]2CC[C@H]2C1)[C@H]1CCCCN1

40
C13H23NO2S
C -1.89 0.20 -0.19
H 0.19 -2.37 -0.03
H 4.07 -1.79 -0.42
C 1.45 -1.05 -0.88
C 1.83 -2.21 1.18
H -1.24 1.32 -1.90
H -3.36 3.72 1.24
H 0.09 3.58 0.87
H -2.99 2.01 -0.47
H -1.46 -0.39 0.62
C -0.77 0.80 -1.06
H -2.86 3.23 2.88
C -1.67 2.32 1.17
H -4.68 1.56 1.27
C 2.34 -2.01 -1.67
O 0.83 0.26 -3.04
H 0.69 1.26 0.45
H 2.42 -1.39 1.58
S 0.16 -0.43 -1.97
H 1.71 -2.81 -2.08
C -0.61 2.96 0.31
H 1.31 -2.67 2.02
C -3.62 1.55 1.52
C 0.16 1.79 -0.34
H 0.90 2.16 -1.05
C -2.93 2.91 1.84
H -2.53 -0.44 -0.80
H 2.80 -1.48 -2.51
H -3.43 0.83 2.31
H 4.00 -3.32 -1.27
H -1.18 1.69 1.92
O -0.71 -1.54 -2.26
H -1.07 3.59 -0.46
N 0.82 -1.64 0.29
H 2.16 -4.09 0.19
H 2.03 -0.18 -0.57
H 3.51 -3.57 1.19
C 2.75 -3.22 0.49
C 3.39 -2.59 -0.74
C -2.60 1.42 0.37
SMILES: O=S(=O)([C@@H]1CC[C@H]2CC[C@@H]2C1)[C@@H]1CCCCN1